Computed positions (Å), a molecule relaxed and distorted. Atoms in the order of the SMILES, hydrogens last

Nc1ccc(-c2cccc(OP(=O)(O)O)c2)cc1

Relaxed:
30
positions
N -2.829 3.511 2.923
C -2.231 2.663 1.989
C -2.318 2.935 0.622
C -1.673 2.125 -0.300
C -0.916 1.024 0.105
C -0.227 0.161 -0.876
C -0.778 -0.088 -2.137
C -0.124 -0.908 -3.048
C 1.085 -1.509 -2.722
C 1.621 -1.257 -1.469
O 2.861 -1.828 -1.168
P 2.988 -2.844 0.031
O 2.617 -2.377 1.359
O 4.491 -3.288 -0.132
O 2.169 -4.085 -0.497
C 0.996 -0.432 -0.551
C -0.832 0.761 1.476
C -1.477 1.564 2.403
H -3.633 4.007 2.578
H -3.016 3.081 3.812
H -2.883 3.795 0.284
H -1.737 2.372 -1.351
H -1.734 0.343 -2.396
H -0.568 -1.095 -4.016
H 1.607 -2.160 -3.407
H 5.030 -2.934 0.580
H 1.710 -4.527 0.221
H 1.468 -0.253 0.405
H -0.269 -0.095 1.822
H -1.397 1.338 3.458

0.295 eV higher:
30
positions
N -2.829 3.511 2.923
C -2.231 2.663 1.989
C -2.318 2.935 0.622
C -1.673 2.125 -0.300
C -0.916 1.024 0.105
C -0.227 0.161 -0.876
C -0.778 -0.088 -2.137
C -0.124 -0.908 -3.048
C 1.085 -1.509 -2.722
C 1.621 -1.257 -1.469
O 2.861 -1.828 -1.168
P 2.988 -2.844 0.031
O 2.617 -2.377 1.359
O 4.491 -3.288 -0.132
O 2.169 -4.085 -0.497
C 0.996 -0.432 -0.551
C -0.786 0.692 1.503
C -1.477 1.564 2.403
H -3.633 4.007 2.578
H -3.016 3.081 3.812
H -2.883 3.795 0.284
H -1.737 2.372 -1.351
H -1.734 0.343 -2.396
H -0.568 -1.095 -4.016
H 1.607 -2.160 -3.407
H 5.030 -2.934 0.580
H 1.710 -4.527 0.221
H 1.468 -0.253 0.405
H -0.269 -0.095 1.822
H -1.397 1.338 3.458